# Enthalpies of isomers, computed (gas phase, 298.15 K)

## C6H9NO4 (±0.9 kJ/mol)

isomer	relative enthalpy (kJ/mol)
CC(=O)NCOC(=O)/C=C\O	0.0
CC(=O)NCOC(=O)/C=C/O	26.8

## C5H7ClF2O (±0.8 kJ/mol)

isomer	relative enthalpy (kJ/mol)
O[C@H](/C=C/CCl)C(F)F	0.0
O[C@H](/C=C\CCl)C(F)F	6.9

## C7H15N3O (±0.9 kJ/mol)

isomer	relative enthalpy (kJ/mol)
NN[C@]12CCCC[C@H]1CNO2	0.0
NN[C@]12CCCC[C@@H]1CNO2	14.1

## C9H15NO4Si (±3 kJ/mol)

isomer	relative enthalpy (kJ/mol)
C[Si](C)(C)[C@H]1C(=O)NC(=O)[C@@H]1CC(=O)O	0.0
CC(=O)O[C@H]1C(=O)NC(=O)[C@@H]1[Si](C)(C)C	46.9
COC(=O)[C@H](O)c1cnoc1[Si](C)(C)C	310.0